**Enthalpies of isomers of C14H15NO3, computed (gas phase, 298.15 K, ±0.012 eV)**

isomer: enthalpy above the lowest of these (eV)
- C=CC[C@@H](/C=C/c1ccc([N+](=O)[O-])cc1)OC=C: 0.000
- C=CC[C@@H](/C=C\c1ccc([N+](=O)[O-])cc1)OC=C: 0.041